Calculated proton affinities (isolated molecules, 298.15 K, ±1.8 kJ/mol):

ClC1CCN1

ion formed: atom | proton affinity (kJ/mol)
ClC1CC[NH2+]1: N | 895

FC(F)(F)C1CCN1

FC(F)(F)C1CC[NH2+]1: N | 892